## Computed tautomeric equilibria (isolated molecules, 298.15 K, machine-learned potential, ±0.5 kcal/mol)

| tautomer A | tautomer B | ΔH (A to B) (kcal/mol) | ΔG (A to B) (kcal/mol) | B at equilibrium (%) |
| --- | --- | --- | --- | --- |
| Cc1ccc(N=CC(O)O)cc1 | Cc1ccc(NCC(=O)O)cc1 | -21.2 | -21.1 | >99 |
| Cc1ccc(NC=C(O)O)cc1 | Cc1ccc(NCC(=O)O)cc1 | -21.5 | -21.5 | >99 |